Acidities (computed, gas phase, 298.15 K, from a machine-learned potential, ±0.02 eV)

CC(=O)N1CC(CO)CC1=O

ion formed: atom; deprotonation enthalpy (eV)
CC(=O)N1CC(CO)[CH-]C1=O: C; 15.305
CC(=O)N1CC(C[O-])CC1=O: O; 15.604
[CH2-]C(=O)N1CC(CO)CC1=O: C; 15.785

CC(=O)N1CC(Cl)CC1=O

[CH2-]C(=O)N1CC(Cl)CC1=O: C; 15.641